**Calculated proton affinities (gas phase, 298.15 K, from a machine-learned potential, ±2 kJ/mol)**

**c1cc2c(nn1)CCN2**

ion formed: atom | proton affinity (kJ/mol)
- c1cc2c(n[nH+]1)CCN2: N | 995.0
- c1cc2c([nH+]n1)CCN2: N | 960.2
- c1cc2c(nn1)CC[NH2+]2: N | 848.9

**c1cc2c(nn1)NC2**

- c1cc2c(n[nH+]1)NC2: N | 954.2
- c1cc2c([nH+]n1)NC2: N | 947.5
- c1cc2c(nn1)[NH2+]C2: N | 862.6

**c1cc2c(nn1)NCC2**

- c1cc2c(n[nH+]1)NCC2: N | 972.1
- c1cc2c([nH+]n1)NCC2: N | 968.7
- c1cc2c(nn1)[NH2+]CC2: N | 872.6

**c1cc2c(nn1)NCO2**

- c1cc2c(n[nH+]1)NCO2: N | 968.8
- c1cc2c([nH+]n1)NCO2: N | 944.8
- c1cc2c(nn1)[NH2+]CO2: N | 829.1
- c1cc2c(nn1)NC[OH+]2: O | 702.9

**c1cc2c(o1)COCO2**

- c1cc2c(o1)C[OH+]CO2: O | 777.8
- c1cc2c(o1)COC[OH+]2: O | 774.7

**c1cc2c(o1)NCC2**

- c1cc2c(o1)[NH2+]CC2: N | 899.2

**c1cc2c(o1)OCC2**

- c1cc2c(o1)[OH+]CC2: O | 754.7

**c1cc2c(s1)CCO2**

- c1cc2c(s1)CC[OH+]2: O | 785.3

**c1cc2c(s1)CNCC2**

- c1cc2c(s1)C[NH2+]CC2: N | 937.5

**c1cc2c(s1)NCN2**

- c1cc2c(s1)NC[NH2+]2: N | 913.8
- c1cc2c(s1)[NH2+]CN2: N | 909.0